Conformers, computed (isolated molecules, atoms numbered as in the SMILES, hydrogens last, ±0.4 kJ/mol)

**C=Cc1ccc(-c2ccc(C(F)(F)F)cc2)s1**

conformer: shape, relative energy (kJ/mol)
1: C1-C2-C3-C4 179°; C5-C6-C7-C8 -24°; C9-C10-C11-F12 -163°, 0.00
2: C1-C2-C3-C4 0°; C5-C6-C7-C8 157°; C9-C10-C11-F12 -5°, 5.16

**CC(C)[C@@H]1C=C1[C@H]1CO1**

1: C1-C2-C4-C5 153°; C5-C6-C7-C8 151°, 0.00
2: C1-C2-C4-C5 37°; C5-C6-C7-C8 151°, 1.99
3: C1-C2-C4-C5 150°; C5-C6-C7-C8 -66°, 6.37
4: C1-C2-C4-C5 -91°; C5-C6-C7-C8 -67°, 6.64

**C[C@@H](Br)CCC1CC1**

1: C1-C2-C4-C5 179°; C2-C4-C5-C6 -57°; C4-C5-C6-C7 -149°, 0.00
2: C1-C2-C4-C5 173°; C2-C4-C5-C6 -178°; C4-C5-C6-C7 81°, 0.46
3: C1-C2-C4-C5 -56°; C2-C4-C5-C6 -175°; C4-C5-C6-C7 84°, 2.65
4: C1-C2-C4-C5 64°; C2-C4-C5-C6 175°; C4-C5-C6-C7 -154°, 2.95
5: C1-C2-C4-C5 62°; C2-C4-C5-C6 58°; C4-C5-C6-C7 77°, 3.47

**C[S@@](=O)C(=O)C(=O)F**

1: C1-S2-C4-O5 63°; S2-C4-C6-O7 -90°, 0.00
2: C1-S2-C4-O5 43°; S2-C4-C6-O7 -63°, 0.12